Heats of reaction, computed (isolated molecules, 298.15 K, from a machine-learned potential, ±0.7 kcal/mol):

reaction: type, ΔH (kcal/mol), ΔG (kcal/mol)
COC(=O)C1CC(Cl)CCC1=O + O ⇌ CO + O=C(O)C1CC(Cl)CCC1=O: hydrolysis of the C(=O)-O bond, 5.5, 4.8
COC(=O)C1CC(Cl)CCC1=O + CO ⇌ COC(=O)C1CC(Cl)CCC1(O)OC: addition of methanol to the carbonyl group, -14.6, -0.7
O=[N+]([O-])C1CCN(F)C1 + ClCl ⇌ O=[N+]([O-])C1CN(F)CC1Cl + Cl: chlorination of a saturated carbon, -25.9, -25.1
O=[N+]([O-])C1CCN(F)C1 + ClCl ⇌ O=[N+]([O-])C1CCN(F)C1Cl + Cl: chlorination of a saturated carbon, -24.7, -23.9
ON=Cc1ccccn1 + [H][H] ⇌ ONCc1ccccn1: hydrogenation of the C=N bond, -13.0, -4.4
ON=Cc1ccccn1 + ClCl ⇌ ON=Cc1ncccc1Cl + Cl: chlorination of the aromatic ring, -24.4, -23.9
CC(=O)Nc1ccc2c(F)c[nH]c2c1 + ClCl ⇌ CC(=O)Nc1ccc2c(F)c(Cl)[nH]c2c1 + Cl: chlorination of the aromatic ring, -26.0, -25.7
CC(=O)Nc1ccc2c(F)c[nH]c2c1 + O ⇌ CC(=O)O + Nc1ccc2c(F)c[nH]c2c1: hydrolysis of the C(=O)-N bond, 2.8, 1.3